**Conformers, computed (gas phase, atoms numbered as in the SMILES, hydrogens last, ±0.1 kcal/mol)**

c1cc2c(c(OC[C@H]3SC[C@H]4CCC[C@@H]43)c1)CCCC2:

conformer: shape, relative energy (kcal/mol)
1: C4-C5-O6-C7 179°; C5-O6-C7-C8 180°; O6-C7-C8-S9 176°, 0.00
2: C4-C5-O6-C7 174°; C5-O6-C7-C8 -77°; O6-C7-C8-S9 180°, 0.48
3: C4-C5-O6-C7 -177°; C5-O6-C7-C8 179°; O6-C7-C8-S9 64°, 0.96
4: C4-C5-O6-C7 -173°; C5-O6-C7-C8 176°; O6-C7-C8-S9 -67°, 1.51
5: C4-C5-O6-C7 -172°; C5-O6-C7-C8 75°; O6-C7-C8-S9 60°, 1.91

c1cc2c(c(OC[C@H]3SC[C@@H]4CCC[C@H]43)c1)CCCC2:

1: C4-C5-O6-C7 -174°; C5-O6-C7-C8 176°; O6-C7-C8-S9 169°, 0.00
2: C4-C5-O6-C7 173°; C5-O6-C7-C8 -76°; O6-C7-C8-S9 171°, 0.77
3: C4-C5-O6-C7 -177°; C5-O6-C7-C8 178°; O6-C7-C8-S9 -66°, 1.01
4: C4-C5-O6-C7 175°; C5-O6-C7-C8 -174°; O6-C7-C8-S9 61°, 1.55
5: C4-C5-O6-C7 -172°; C5-O6-C7-C8 76°; O6-C7-C8-S9 59°, 2.89